Conformers, calculated (gas phase, atoms numbered as in the SMILES, hydrogens last, from a machine-learned potential, ±0.1 kcal/mol):

C=Cc1cc(CO)cc(C(=O)OC)c1

{"conformer": "1", "shape": "C1-C2-C3-C4 -177°; C4-C5-C6-O7 50°; C5-C6-O7-H21 57°; C8-C9-C10-O11 0°; C9-C10-O12-C13 180°", "energy_above_the_lowest_kcal_per_mol": 0.00}
{"conformer": "2", "shape": "C1-C2-C3-C4 0°; C4-C5-C6-O7 46°; C5-C6-O7-H21 58°; C8-C9-C10-O11 2°; C9-C10-O12-C13 180°", "energy_above_the_lowest_kcal_per_mol": 0.05}
{"conformer": "3", "shape": "C1-C2-C3-C4 173°; C4-C5-C6-O7 136°; C5-C6-O7-H21 -56°; C8-C9-C10-O11 180°; C9-C10-O12-C13 -180°", "energy_above_the_lowest_kcal_per_mol": 0.26}
{"conformer": "4", "shape": "C1-C2-C3-C4 -4°; C4-C5-C6-O7 1°; C5-C6-O7-H21 -179°; C8-C9-C10-O11 -180°; C9-C10-O12-C13 -180°", "energy_above_the_lowest_kcal_per_mol": 0.70}
{"conformer": "5", "shape": "C1-C2-C3-C4 -174°; C4-C5-C6-O7 11°; C5-C6-O7-H21 -178°; C8-C9-C10-O11 0°; C9-C10-O12-C13 -180°", "energy_above_the_lowest_kcal_per_mol": 0.71}

C=Cc1cc(Cc2ccccc2)cc(C(=O)O)c1

{"conformer": "1", "shape": "C1-C2-C3-C4 -177°; C4-C5-C6-C7 -51°; C5-C6-C7-C8 119°; C13-C14-C15-O16 0°; C14-C15-O17-H31 -180°", "energy_above_the_lowest_kcal_per_mol": 0.00}
{"conformer": "2", "shape": "C1-C2-C3-C4 11°; C4-C5-C6-C7 -49°; C5-C6-C7-C8 -66°; C13-C14-C15-O16 0°; C14-C15-O17-H31 180°", "energy_above_the_lowest_kcal_per_mol": 0.01}
{"conformer": "3", "shape": "C1-C2-C3-C4 -8°; C4-C5-C6-C7 -53°; C5-C6-C7-C8 114°; C13-C14-C15-O16 -180°; C14-C15-O17-H31 180°", "energy_above_the_lowest_kcal_per_mol": 0.13}
{"conformer": "4", "shape": "C1-C2-C3-C4 14°; C4-C5-C6-C7 -63°; C5-C6-C7-C8 -62°; C13-C14-C15-O16 179°; C14-C15-O17-H31 -180°", "energy_above_the_lowest_kcal_per_mol": 0.16}
{"conformer": "5", "shape": "C1-C2-C3-C4 -168°; C4-C5-C6-C7 127°; C5-C6-C7-C8 -61°; C13-C14-C15-O16 0°; C14-C15-O17-H31 180°", "energy_above_the_lowest_kcal_per_mol": 0.42}

CC(=O)Nc1cc(Br)cc(C(C)(C)C)c1

{"conformer": "1", "shape": "C1-C2-N4-C5 178°; C2-N4-C5-C6 -179°; C9-C10-C11-C12 0°", "energy_above_the_lowest_kcal_per_mol": 0.00}
{"conformer": "2", "shape": "C1-C2-N4-C5 179°; C2-N4-C5-C6 1°; C9-C10-C11-C12 -180°", "energy_above_the_lowest_kcal_per_mol": 0.56}
{"conformer": "3", "shape": "C1-C2-N4-C5 -177°; C2-N4-C5-C6 -3°; C9-C10-C11-C12 -121°", "energy_above_the_lowest_kcal_per_mol": 0.66}
{"conformer": "4", "shape": "C1-C2-N4-C5 0°; C2-N4-C5-C6 135°; C9-C10-C11-C12 -179°", "energy_above_the_lowest_kcal_per_mol": 2.86}
{"conformer": "5", "shape": "C1-C2-N4-C5 -3°; C2-N4-C5-C6 47°; C9-C10-C11-C12 -179°", "energy_above_the_lowest_kcal_per_mol": 2.86}

CC(=O)Nc1cc(C(=O)O)cc(S(C)(=O)=O)c1

{"conformer": "1", "shape": "C1-C2-N4-C5 -179°; C2-N4-C5-C6 159°; C6-C7-C8-O9 1°; C7-C8-O10-H23 -180°; C11-C12-S13-C14 -105°", "energy_above_the_lowest_kcal_per_mol": 0.00}
{"conformer": "2", "shape": "C1-C2-N4-C5 -177°; C2-N4-C5-C6 2°; C6-C7-C8-O9 -179°; C7-C8-O10-H23 180°; C11-C12-S13-C14 -79°", "energy_above_the_lowest_kcal_per_mol": 0.40}
{"conformer": "3", "shape": "C1-C2-N4-C5 177°; C2-N4-C5-C6 6°; C6-C7-C8-O9 -178°; C7-C8-O10-H23 -180°; C11-C12-S13-C14 -78°", "energy_above_the_lowest_kcal_per_mol": 0.41}
{"conformer": "4", "shape": "C1-C2-N4-C5 180°; C2-N4-C5-C6 159°; C6-C7-C8-O9 -177°; C7-C8-O10-H23 -180°; C11-C12-S13-C14 -102°", "energy_above_the_lowest_kcal_per_mol": 0.74}